Conformers (computed, isolated molecules, atoms numbered as in the SMILES, hydrogens last, from a machine-learned potential, ±0.1 kcal/mol):

COC(=O)c1nnc[nH]1

conformer	shape	ΔE (kcal/mol)
1	C1-O2-C3-O4 0°; O2-C3-C5-N6 0°	0.00
2	C1-O2-C3-O4 0°; O2-C3-C5-N6 180°	2.15
3	C1-O2-C3-O4 180°; O2-C3-C5-N6 0°	4.74

O[C@H](F)/C=C\c1cccs1

conformer	shape	ΔE (kcal/mol)
1	H11-O1-C2-F3 79°; O1-C2-C4-C5 -86°; C4-C5-C6-C7 26°	0.00
2	H11-O1-C2-F3 -69°; O1-C2-C4-C5 -153°; C4-C5-C6-C7 -33°	0.17
3	H11-O1-C2-F3 78°; O1-C2-C4-C5 45°; C4-C5-C6-C7 36°	1.84

CB(C)CC=O

conformer	shape	ΔE (kcal/mol)
1	C1-B2-C4-C5 5°; B2-C4-C5-O6 -92°	0.00
2	C1-B2-C4-C5 164°; B2-C4-C5-O6 -108°	0.03
3	C1-B2-C4-C5 -6°; B2-C4-C5-O6 94°	0.55
4	C1-B2-C4-C5 180°; B2-C4-C5-O6 -179°	3.25

CS(=O)(=O)C(=S)CS

conformer	shape	ΔE (kcal/mol)
1	C1-S2-C5-S6 -10°; S2-C5-C7-S8 -93°; C5-C7-S8-H14 68°	0.00
2	C1-S2-C5-S6 -62°; S2-C5-C7-S8 -82°; C5-C7-S8-H14 -69°	1.47
3	C1-S2-C5-S6 -35°; S2-C5-C7-S8 70°; C5-C7-S8-H14 -73°	1.58
4	C1-S2-C5-S6 -36°; S2-C5-C7-S8 70°; C5-C7-S8-H14 61°	2.02

O=C(CCOc1ccc2ccccc2c1)Nc1csc(Br)n1

conformer	shape	ΔE (kcal/mol)
1	O1-C2-C3-C4 -67°; C2-C3-C4-O5 -89°; C3-C4-O5-C6 71°; C4-O5-C6-C7 -155°; O1-C2-N16-C17 12°	0.00
2	O1-C2-C3-C4 144°; C2-C3-C4-O5 68°; C3-C4-O5-C6 76°; C4-O5-C6-C7 -174°; O1-C2-N16-C17 0°	1.24
3	O1-C2-C3-C4 7°; C2-C3-C4-O5 178°; C3-C4-O5-C6 -179°; C4-O5-C6-C7 179°; O1-C2-N16-C17 -1°	1.78
4	O1-C2-C3-C4 9°; C2-C3-C4-O5 179°; C3-C4-O5-C6 77°; C4-O5-C6-C7 -175°; O1-C2-N16-C17 0°	2.81

C#C[C@H]1CCCC[C@H]1C

conformer	shape	ΔE (kcal/mol)
1	C2 on C3 axial; C9 on C8 equatorial	0.00
2	C2 on C3 equatorial; C9 on C8 axial	1.52
3	differs in other angles	6.27
4	differs in other angles	6.64
5	differs in other angles	6.88